Electron affinities of radicals, computed (gas phase, 298.15 K, from a machine-learned potential, ±0.5 kcal/mol):

radical: anion | electron affinity (kcal/mol)
CC(=O)OC=CCC[O]: CC(=O)OC=CCC[O-] | 48.2
[CH2]S(=O)C=N: [CH2-]S(=O)C=N | 51.4
[CH2]C(=O)OC=CCCO: [CH2-]C(=O)OC=CCCO | 52.6
C#CCC([O])(O)OC: C#CCC([O-])(O)OC | 74.0
[C]#CCC(O)(O)OC: [C-]#CCC(O)(O)OC | 81.9